Calculated bond dissociation enthalpies (isolated molecules, 298.15 K, ±0.02 eV)

COP(=O)(O)OCNC(C)=O:

bond	radicals formed	bond dissociation enthalpy (eV)
C-O	[CH3] + CC(=O)NCOP([O])(=O)O	3.913
C-C	COP(=O)(O)OCN[C]=O + [CH3]	3.921
C-O	COP([O])(=O)O + [CH2]NC(C)=O	3.971
C-H	COP(=O)(O)O[CH]NC(C)=O + [H]	4.251
C-H	[CH2]C(=O)NCOP(=O)(O)OC + [H]	4.281
C-N	COP(=O)(O)OC[NH] + C[C]=O	4.310
C-H	[CH2]OP(=O)(O)OCNC(C)=O + [H]	4.326
C-N	[CH2]OP(=O)(O)OC + CC([NH])=O	4.409
N-H	COP(=O)(O)OC[N]C(C)=O + [H]	4.858
O-P	C[O] + CC(=O)NCO[P](=O)O	4.879
O-P	CO[P](=O)O + CC(=O)NC[O]	5.008
O-H	COP([O])(=O)OCNC(C)=O + [H]	5.062
O-P	CO[P](=O)OCNC(C)=O + [OH]	5.421

COP(=O)(O)OCO:

bond	radicals formed	bond dissociation enthalpy (eV)
C-O	[CH3] + [O]P(=O)(O)OCO	4.036
C-H	COP(=O)(O)O[CH]O + [H]	4.211
C-O	COP([O])(=O)O + [CH2]O	4.221
C-H	[CH2]OP(=O)(O)OCO + [H]	4.351
C-O	[CH2]OP(=O)(O)OC + [OH]	4.452
O-H	COP(=O)(O)OC[O] + [H]	4.672
O-P	CO[P](=O)O + [O]CO	4.900
O-P	C[O] + O=[P](O)OCO	4.936
O-H	COP([O])(=O)OCO + [H]	5.058
O-P	CO[P](=O)OCO + [OH]	5.378

COP(=O)(O)OCOC(F)(F)F:

bond	radicals formed	bond dissociation enthalpy (eV)
C-O	[CH3] + [O]P(=O)(O)OCOC(F)(F)F	4.069
C-O	COP([O])(=O)O + [CH2]OC(F)(F)F	4.090
C-O	[CH2]OP(=O)(O)OC + [O]C(F)(F)F	4.349
C-O	COP(=O)(O)OC[O] + F[C](F)F	4.356
C-H	[CH2]OP(=O)(O)OCOC(F)(F)F + [H]	4.365
C-H	COP(=O)(O)O[CH]OC(F)(F)F + [H]	4.406
O-P	CO[P](=O)O + [O]COC(F)(F)F	4.773
O-P	C[O] + O=[P](O)OCOC(F)(F)F	4.912
O-H	COP([O])(=O)OCOC(F)(F)F + [H]	5.067
O-P	CO[P](=O)OCOC(F)(F)F + [OH]	5.391
C-F	COP(=O)(O)OCO[C](F)F + [F]	5.534